Geometry (calculated, gas phase, Å, at the energy minimum):

**CC(=O)Nc1csc(NC(C)=O)n1, C7H9N3O2S**

22
CC(=O)Nc1csc(NC(C)=O)n1 C7H9N3O2S
C 0.441 0.006 -4.679
C -0.348 -0.373 -3.451
O -1.385 -1.004 -3.511
N 0.203 0.028 -2.267
C -0.317 -0.232 -1.001
C -1.455 -0.900 -0.673
S -1.628 -0.929 1.042
C -0.159 -0.046 1.167
N 0.410 0.338 2.368
C -0.132 0.085 3.601
C 0.639 0.646 4.765
O -1.173 -0.529 3.720
N 0.427 0.258 0.044
H 0.954 -0.881 -5.048
H -0.253 0.336 -5.446
H 1.176 0.786 -4.490
H 1.062 0.550 -2.273
H -2.169 -1.353 -1.334
H 1.276 0.843 2.285
H 0.256 1.640 4.994
H 1.704 0.722 4.558
H 0.474 0.009 5.628

Rotational constants (GHz): 2.439, 0.308, 0.274

**CC(=O)Nc1nc(C(C)=O)cs1, C7H8N2O2S**

20
CC(=O)Nc1nc(C(C)=O)cs1 C7H8N2O2S
C 2.460 -2.833 1.594
C 1.487 -2.408 0.529
O 1.177 -3.108 -0.415
N 0.979 -1.143 0.673
C 0.099 -0.547 -0.214
N -0.330 0.662 -0.006
C -1.191 1.026 -1.019
C -1.831 2.366 -1.027
C -1.495 3.291 0.108
O -2.587 2.676 -1.924
C -1.399 0.080 -1.978
S -0.497 -1.334 -1.635
H 2.378 -3.907 1.729
H 2.288 -2.325 2.541
H 3.470 -2.606 1.255
H 1.237 -0.574 1.461
H -0.420 3.461 0.142
H -1.768 2.830 1.057
H -2.026 4.228 -0.027
H -2.034 0.165 -2.843

Rotational constants (GHz): 2.164, 0.433, 0.362

**CC(=O)Nc1nc(N(C)C)cs1, C7H11N3OS**

23
CC(=O)Nc1nc(N(C)C)cs1 C7H11N3OS
C -1.613 -2.489 -3.589
C -0.570 -2.220 -2.538
O 0.496 -2.803 -2.493
N -0.889 -1.243 -1.634
C -0.055 -0.802 -0.620
N -0.448 0.152 0.172
C 0.532 0.425 1.099
N 0.265 1.377 2.073
C 1.390 1.705 2.919
C -0.489 2.539 1.633
C 1.669 -0.328 0.976
S 1.507 -1.452 -0.323
H -1.337 -1.953 -4.496
H -2.608 -2.173 -3.284
H -1.615 -3.551 -3.810
H -1.779 -0.777 -1.679
H 1.760 0.805 3.409
H 2.216 2.165 2.361
H 1.059 2.400 3.687
H -1.349 2.215 1.057
H 0.118 3.213 1.014
H -0.831 3.084 2.510
H 2.572 -0.289 1.557

Rotational constants (GHz): 2.159, 0.432, 0.365

**CC(=O)Nc1nc(OC(C)=O)cs1, C7H8N2O3S**

21
CC(=O)Nc1nc(OC(C)=O)cs1 C7H8N2O3S
C -1.599 -2.936 3.314
C -0.495 -2.351 2.476
O 0.676 -2.645 2.607
N -0.896 -1.420 1.553
C -0.039 -0.723 0.721
N -0.515 0.152 -0.117
C 0.517 0.703 -0.819
O 0.098 1.647 -1.723
C 0.979 2.279 -2.543
C 0.245 3.264 -3.399
O 2.160 2.070 -2.561
C 1.768 0.259 -0.527
S 1.668 -0.935 0.714
H -2.557 -2.933 2.798
H -1.329 -3.951 3.586
H -1.694 -2.348 4.226
H -1.870 -1.187 1.450
H 0.946 3.743 -4.073
H -0.534 2.754 -3.961
H -0.236 4.006 -2.766
H 2.706 0.552 -0.955

Rotational constants (GHz): 2.432, 0.316, 0.280

**CC(=O)Oc1csc(-c2ccccc2)n1, C11H9NO2S**

24
CC(=O)Oc1csc(-c2ccccc2)n1 C11H9NO2S
C 3.640 -3.408 -1.226
C 3.135 -2.573 -0.091
O 3.570 -2.561 1.027
O 2.085 -1.820 -0.515
C 1.409 -0.987 0.339
C 1.630 -0.724 1.659
S 0.453 0.403 2.188
C -0.240 0.428 0.605
C -1.407 1.247 0.265
C -1.857 1.275 -1.058
C -2.963 2.039 -1.400
C -3.631 2.782 -0.431
C -3.186 2.759 0.886
C -2.079 1.995 1.233
N 0.368 -0.347 -0.254
H 2.853 -4.084 -1.553
H 3.899 -2.771 -2.068
H 4.505 -3.973 -0.897
H 2.386 -1.115 2.310
H -1.329 0.693 -1.799
H -3.305 2.056 -2.425
H -4.493 3.375 -0.701
H -3.700 3.332 1.644
H -1.743 1.978 2.262

Rotational constants (GHz): 1.575, 0.254, 0.219

**CC(=O)Oc1csc(C#N)n1, C6H4N2O2S**

15
CC(=O)Oc1csc(C#N)n1 C6H4N2O2S
C 2.912 0.750 0.786
C 1.548 1.005 0.227
O 1.148 2.037 -0.233
O 0.796 -0.130 0.326
C -0.500 -0.160 -0.103
C -1.296 0.858 -0.560
S -2.836 0.230 -0.935
C -2.298 -1.327 -0.457
C -3.166 -2.457 -0.519
N -3.903 -3.348 -0.587
N -1.060 -1.393 -0.043
H 3.353 -0.119 0.305
H 2.827 0.532 1.849
H 3.529 1.627 0.634
H -1.053 1.894 -0.690

Rotational constants (GHz): 2.748, 0.514, 0.435